Conformers (calculated, gas phase, atoms numbered as in the SMILES, hydrogens last, machine-learned potential, ±0.1 kcal/mol):

C#C/C=C/C(=O)OCCc1ccccc1

conformer: shape | ΔE (kcal/mol)
1: C3-C4-C5-O6 0°; C4-C5-O7-C8 179°; C5-O7-C8-C9 -82°; O7-C8-C9-C10 -176°; C8-C9-C10-C11 -85° | 0.00
2: C3-C4-C5-O6 0°; C4-C5-O7-C8 177°; C5-O7-C8-C9 -78°; O7-C8-C9-C10 -56°; C8-C9-C10-C11 -80° | 0.31
3: C3-C4-C5-O6 0°; C4-C5-O7-C8 -180°; C5-O7-C8-C9 -180°; O7-C8-C9-C10 -180°; C8-C9-C10-C11 89° | 0.49
4: C3-C4-C5-O6 1°; C4-C5-O7-C8 -179°; C5-O7-C8-C9 176°; O7-C8-C9-C10 -65°; C8-C9-C10-C11 89° | 0.55

[SiH3]c1ccnc(Cc2ccccc2)n1

1: N5-C6-C7-C8 89°; C6-C7-C8-C9 89° | 0.00
2: N5-C6-C7-C8 87°; C6-C7-C8-C9 90° | 0.00
3: N5-C6-C7-C8 92°; C6-C7-C8-C9 -85° | 0.03
4: N5-C6-C7-C8 -85°; C6-C7-C8-C9 -74° | 0.07

CCO[C@@H]1C[C@@H]2CC[C@@H]2C[C@@H]1CCn1cncn1

1: C1-C2-O3-C4 -171°; C2-O3-C4-C5 -69°; C10-C11-C12-C13 -180°; C11-C12-C13-N14 -57°; C12-C13-N14-C15 -82° | 0.00
2: C1-C2-O3-C4 -180°; C2-O3-C4-C5 -80°; C10-C11-C12-C13 73°; C11-C12-C13-N14 -180°; C12-C13-N14-C15 -107° | 1.69
3: C1-C2-O3-C4 -179°; C2-O3-C4-C5 -154°; C10-C11-C12-C13 147°; C11-C12-C13-N14 -64°; C12-C13-N14-C15 -80°; O3 on C4 equatorial; C7 on C6 axial; C8 on C9 axial; C12 on C11 axial | 2.73
4: C1-C2-O3-C4 180°; C2-O3-C4-C5 -80°; C10-C11-C12-C13 89°; C11-C12-C13-N14 -62°; C12-C13-N14-C15 106° | 2.86
5: C1-C2-O3-C4 -172°; C2-O3-C4-C5 -66°; C10-C11-C12-C13 66°; C11-C12-C13-N14 57°; C12-C13-N14-C15 80° | 3.04

CCO[C@@H]1C[C@@H]2CC[C@H]2C[C@H]1CCn1cncn1

1: C1-C2-O3-C4 -175°; C2-O3-C4-C5 -71°; C10-C11-C12-C13 -157°; C11-C12-C13-N14 52°; C12-C13-N14-C15 -106°; O3 on C4 equatorial; C7 on C6 equatorial; C8 on C9 equatorial; C12 on C11 equatorial | 0.00
2: C1-C2-O3-C4 -167°; C2-O3-C4-C5 -66°; C10-C11-C12-C13 52°; C11-C12-C13-N14 61°; C12-C13-N14-C15 64°; O3 on C4 equatorial; C7 on C6 equatorial; C8 on C9 equatorial; C12 on C11 equatorial | 0.38
3: C1-C2-O3-C4 -177°; C2-O3-C4-C5 -75°; C10-C11-C12-C13 -95°; C11-C12-C13-N14 59°; C12-C13-N14-C15 -103°; O3 on C4 equatorial; C7 on C6 equatorial; C8 on C9 equatorial; C12 on C11 equatorial | 1.17
4: C1-C2-O3-C4 -178°; C2-O3-C4-C5 -79°; C10-C11-C12-C13 -63°; C11-C12-C13-N14 -60°; C12-C13-N14-C15 107°; O3 on C4 equatorial; C7 on C6 equatorial; C8 on C9 equatorial; C12 on C11 equatorial | 1.36
5: C1-C2-O3-C4 177°; C2-O3-C4-C5 -83°; C10-C11-C12-C13 -166°; C11-C12-C13-N14 168°; C12-C13-N14-C15 -105°; O3 on C4 equatorial; C7 on C6 equatorial; C8 on C9 equatorial; C12 on C11 equatorial | 2.03

Cc1ccc(CN(C=O)CC(F)F)cc1

1: C4-C5-C6-N7 125°; C5-C6-N7-C8 117°; C6-N7-C8-O9 179°; C6-N7-C10-C11 -96°; N7-C10-C11-F12 179° | 0.00
2: C4-C5-C6-N7 -66°; C5-C6-N7-C8 106°; C6-N7-C8-O9 0°; C6-N7-C10-C11 87°; N7-C10-C11-F12 63° | 0.87
3: C4-C5-C6-N7 116°; C5-C6-N7-C8 115°; C6-N7-C8-O9 -176°; C6-N7-C10-C11 -78°; N7-C10-C11-F12 66° | 1.55
4: C4-C5-C6-N7 115°; C5-C6-N7-C8 125°; C6-N7-C8-O9 173°; C6-N7-C10-C11 120°; N7-C10-C11-F12 -65° | 1.87

N#C[C@@H](Cc1ccc(C(F)(F)F)cc1)C(F)(F)F

1: C2-C3-C4-C5 -65°; C3-C4-C5-C6 91°; C7-C8-C9-F10 35°; C2-C3-C15-F16 -65° | 0.00
2: C2-C3-C4-C5 63°; C3-C4-C5-C6 -81°; C7-C8-C9-F10 150°; C2-C3-C15-F16 -55° | 1.12
3: C2-C3-C4-C5 62°; C3-C4-C5-C6 -80°; C7-C8-C9-F10 -59°; C2-C3-C15-F16 64° | 1.15
4: C2-C3-C4-C5 -169°; C3-C4-C5-C6 71°; C7-C8-C9-F10 89°; C2-C3-C15-F16 51° | 1.56